Relaxed molecules, calculated positions (Å). Atoms in no particular order

H1: at (0.914, -1.675, -1.661)
H2: at (2.414, -0.785, -1.306)
C3: at (-0.355, 0.126, -0.249)
H4: at (-1.180, -0.538, -0.534)
O5: at (-0.808, 1.208, 0.505)
H6: at (1.095, 1.376, -1.257)
H7: at (1.459, -0.134, 0.926)
C8: at (0.811, -0.718, 0.272)
C9: at (1.340, -0.808, -1.161)
H10: at (-2.424, 0.209, 1.336)
C11: at (-1.543, 0.782, 1.637)
H12: at (0.033, 0.555, -2.424)
C13: at (0.522, 0.473, -1.459)
F14: at (0.506, -1.903, 0.910)
H15: at (-1.856, 1.674, 2.170)
H16: at (-0.930, 0.161, 2.294)

Bonds of each atom but hydrogen, with their lengths:
C3: H4 1.097, O5 1.394, C8 1.531, C13 1.534
O5: C3 1.394, C11 1.415
C8: C3 1.531, H7 1.090, C9 1.530, F14 1.380
C9: H1 1.088, H2 1.084, C8 1.530, C13 1.549
C11: O5 1.415, H10 1.093, H15 1.085, H16 1.092
C13: C3 1.534, H6 1.088, C9 1.549, H12 1.085
F14: C8 1.380

SMILES: CO[C@H]1CC[C@@H]1F

Atoms in the order of the SMILES: C11, O5, C3, C13, C9, C8, F14

C1: at (-0.143, 0.578, -0.696)
C2: at (0.823, 1.186, 4.257)
F3: at (1.247, -3.234, -3.653)
H4: at (1.328, 1.260, 5.210)
C5: at (0.488, -1.754, -1.349)
C6: at (-0.228, -1.679, -2.666)
H7: at (0.990, -2.684, -1.120)
C8: at (-0.831, 0.650, -2.022)
H9: at (1.461, 3.123, 3.584)
H10: at (1.066, -0.871, 0.450)
C11: at (0.091, 0.049, 3.941)
H12: at (-1.127, -0.931, 2.469)
C13: at (0.899, 2.232, 3.342)
H14: at (0.621, 1.364, -0.657)
C15: at (-0.881, -0.349, -2.901)
H16: at (-1.333, 1.581, -2.258)
C17: at (0.724, -2.010, -3.802)
H18: at (-1.658, 1.818, 0.201)
H19: at (0.023, -0.766, 4.647)
C20: at (0.249, 2.135, 2.119)
C21: at (0.530, -0.743, -0.483)
C22: at (-1.146, 0.884, 0.440)
H23: at (-0.983, -2.470, -2.717)
H24: at (-1.409, -0.222, -3.837)
F25: at (0.092, -1.995, -4.985)
H26: at (-1.900, 0.094, 0.457)
C27: at (-0.559, -0.043, 2.714)
H28: at (0.311, 2.953, 1.411)
F29: at (1.740, -1.150, -3.885)
C30: at (-0.486, 0.996, 1.787)

Bonds of each atom but hydrogen, with their lengths:
C1: C8 1.496, H14 1.097, C21 1.498, C22 1.546
C2: H4 1.081, C11 1.389, C13 1.392
F3: C17 1.339
C5: C6 1.501, H7 1.081, C21 1.332
C6: C5 1.501, C15 1.500, C17 1.519, H23 1.095
C8: C1 1.496, C15 1.332, H16 1.084
C11: C2 1.389, H19 1.080, C27 1.392
C13: C2 1.392, H9 1.081, C20 1.388
C15: C6 1.500, C8 1.332, H24 1.082
C17: F3 1.339, C6 1.519, F25 1.341, F29 1.334
C20: C13 1.388, H28 1.084, C30 1.396
C21: C1 1.498, C5 1.332, H10 1.084
C22: C1 1.546, H18 1.092, H26 1.092, C30 1.504
F25: C17 1.341
C27: C11 1.392, H12 1.082, C30 1.394
F29: C17 1.334
C30: C20 1.396, C22 1.504, C27 1.394

Double bonds: C5=C21, C8=C15
Aromatic bonds: C2:C11, C2:C13, C11:C27, C13:C20, C20:C30, C27:C30

SMILES: FC(F)(F)[C@@H]1C=C[C@@H](Cc2ccccc2)C=C1

Atoms in the order of the SMILES: F29, C17, F3, F25, C6, C15, C8, C1, C22, C30, C27, C11, C2, C13, C20, C21, C5